# Conformers (computed, gas phase, atoms numbered as in the SMILES, hydrogens last, ±0.1 kcal/mol)

## COCC[C@@H](C)c1ccccc1

conformer: shape | energy above the lowest (kcal/mol)
1: C1-O2-C3-C4 176°; O2-C3-C4-C5 -59°; C3-C4-C5-C6 179°; C4-C5-C7-C8 -68° | 0.00
2: C1-O2-C3-C4 180°; O2-C3-C4-C5 -175°; C3-C4-C5-C6 176°; C4-C5-C7-C8 -58° | 1.08
3: C1-O2-C3-C4 180°; O2-C3-C4-C5 57°; C3-C4-C5-C6 59°; C4-C5-C7-C8 -68° | 1.32
4: C1-O2-C3-C4 -72°; O2-C3-C4-C5 -57°; C3-C4-C5-C6 174°; C4-C5-C7-C8 108° | 1.53
5: C1-O2-C3-C4 -179°; O2-C3-C4-C5 176°; C3-C4-C5-C6 65°; C4-C5-C7-C8 -63° | 2.22

## COO[C@@H](C)CCS

1: C1-O2-O3-C4 130°; O2-O3-C4-C5 -67°; O3-C4-C6-C7 44°; C4-C6-C7-S8 60°; C6-C7-S8-H20 -77° | 0.00
2: C1-O2-O3-C4 -171°; O2-O3-C4-C5 -66°; O3-C4-C6-C7 44°; C4-C6-C7-S8 60°; C6-C7-S8-H20 -76° | 0.31
3: C1-O2-O3-C4 131°; O2-O3-C4-C5 -66°; O3-C4-C6-C7 53°; C4-C6-C7-S8 65°; C6-C7-S8-H20 68° | 0.34
4: C1-O2-O3-C4 -132°; O2-O3-C4-C5 73°; O3-C4-C6-C7 65°; C4-C6-C7-S8 65°; C6-C7-S8-H20 67° | 0.53
5: C1-O2-O3-C4 -132°; O2-O3-C4-C5 70°; O3-C4-C6-C7 64°; C4-C6-C7-S8 175°; C6-C7-S8-H20 64° | 0.62

## COP(=O)(OC)[C@@H](C)CCBr

1: C1-O2-P3-O4 -36°; O2-P3-O5-C6 76°; O2-P3-C7-C8 60°; P3-C7-C9-C10 72°; C7-C9-C10-Br11 66° | 0.00
2: C1-O2-P3-O4 36°; O2-P3-O5-C6 -78°; O2-P3-C7-C8 172°; P3-C7-C9-C10 61°; C7-C9-C10-Br11 61° | 0.05
3: C1-O2-P3-O4 38°; O2-P3-O5-C6 -77°; O2-P3-C7-C8 178°; P3-C7-C9-C10 171°; C7-C9-C10-Br11 -63° | 0.61
4: C1-O2-P3-O4 -47°; O2-P3-O5-C6 -145°; O2-P3-C7-C8 -176°; P3-C7-C9-C10 -177°; C7-C9-C10-Br11 -60° | 1.15
5: C1-O2-P3-O4 -48°; O2-P3-O5-C6 -148°; O2-P3-C7-C8 72°; P3-C7-C9-C10 -66°; C7-C9-C10-Br11 175° | 1.17

## COP(=O)(OC)[C@@H](C)CCC#N

1: C1-O2-P3-O4 22°; O2-P3-O5-C6 -73°; O2-P3-C7-C8 48°; P3-C7-C9-C10 64°; C7-C9-C10-C11 59° | 0.00
2: C1-O2-P3-O4 -32°; O2-P3-O5-C6 76°; O2-P3-C7-C8 54°; P3-C7-C9-C10 69°; C7-C9-C10-C11 178° | 0.04
3: C1-O2-P3-O4 -43°; O2-P3-O5-C6 40°; O2-P3-C7-C8 48°; P3-C7-C9-C10 58°; C7-C9-C10-C11 55° | 0.23
4: C1-O2-P3-O4 -48°; O2-P3-O5-C6 -161°; O2-P3-C7-C8 -48°; P3-C7-C9-C10 176°; C7-C9-C10-C11 -54° | 0.24
5: C1-O2-P3-O4 22°; O2-P3-O5-C6 -73°; O2-P3-C7-C8 47°; P3-C7-C9-C10 59°; C7-C9-C10-C11 171° | 0.83